## Electron affinities of radicals, computed (isolated molecules, 298.15 K, from a machine-learned potential, ±3 kJ/mol)

radical: anion; electron affinity (kJ/mol)
- CC(C)(C)CC([NH])(O)c1ccc(C#N)cc1: CC(C)(C)CC([NH-])(O)c1ccc(C#N)cc1; 215.7
- [CH2]C(=O)Oc1cccc(C(=O)OCSC)c1: [CH2-]C(=O)Oc1cccc(C(=O)OCSC)c1; 232.0
- CC(C)(C)CC(N)([O])c1ccc(C#N)cc1: CC(C)(C)CC(N)([O-])c1ccc(C#N)cc1; 283.5